**Geometry and vibrations (computed, gas phase, Å, at the energy minimum)**

**C=C[C@@H](Cl)OC/C=C\SC, C7H11ClOS**

21
C7H11ClOS
C 0.717 0.562 1.295
H -3.611 -0.220 0.320
C -3.059 -0.814 2.265
H 1.260 0.720 2.224
C -1.529 0.318 0.665
H 0.749 1.486 0.713
C 1.285 -0.586 0.527
H 1.213 -1.562 0.992
O -0.630 0.300 1.701
C 1.874 -0.489 -0.670
H -1.128 -0.160 -0.230
H -2.284 -0.850 3.015
C -2.836 -0.267 1.073
H 3.144 -0.353 -3.244
H 1.402 -0.099 -3.537
S 2.147 1.011 -1.526
Cl -1.839 2.037 0.101
C 2.326 0.361 -3.197
H 2.559 1.208 -3.837
H -4.027 -1.228 2.505
H 2.269 -1.374 -1.155

Frequencies (harmonic, cm-1): 12, 27, 34, 88, 124, 138, 165, 216, 239, 264, 307, 367, 432, 492, 543, 584, 638, 723, 737, 767, 776, 940, 958, 960, 978, 990, 1000, 1012, 1021, 1081, 1100, 1172, 1230, 1267, 1312, 1321, 1352, 1366, 1400, 1419, 1451, 1478, 1491, 1502, 1656, 1693, 3047, 3051, 3062, 3113, 3143, 3152, 3155, 3164, 3177, 3193, 3262
Zero-point energy: 104.8 kcal/mol
Entropy at 298.15 K (vibrations below 60 cm^-1 counted as 60): 465.5 J/(mol K)
Rotational constants (GHz): 1.640, 0.478, 0.423

**C=C[C@@H](Cl)OC/C=C/c1ccc(C#N)cc1, C13H12ClNO**

28
C13H12ClNO
H -2.082 1.109 -3.239
H -1.864 -0.070 -1.184
H 4.288 0.661 0.162
H 2.064 2.794 3.136
Cl -3.937 -0.419 -0.153
N 5.317 3.399 2.040
H -2.173 -2.227 0.770
H -0.868 -0.592 1.773
H -4.000 -1.289 -3.052
C -0.267 -1.585 0.044
H 2.378 -0.843 -0.200
C 1.108 0.128 1.245
C 2.123 2.001 2.405
H -3.275 0.545 -4.533
C 1.046 1.153 2.193
O -2.226 -2.093 -1.295
C 2.294 -0.043 0.521
H 0.138 1.291 2.764
H 0.475 -1.716 -0.735
C -1.517 -2.391 -0.087
C -0.074 -0.716 1.043
H -1.294 -3.452 -0.165
C 4.412 2.696 1.874
C 3.292 1.825 1.666
C -3.237 -0.582 -2.757
C -2.652 -0.788 -1.408
C -2.844 0.408 -3.553
C 3.375 0.796 0.723

Frequencies (harmonic, cm-1): 18, 23, 29, 55, 82, 95, 132, 155, 166, 227, 257, 277, 301, 349, 379, 406, 419, 454, 458, 509, 542, 551, 587, 633, 656, 733, 738, 755, 826, 848, 852, 877, 936, 954, 975, 990, 998, 1000, 1008, 1021, 1038, 1106, 1130, 1146, 1198, 1200, 1225, 1234, 1272, 1275, 1308, 1313, 1325, 1336, 1360, 1368, 1403, 1443, 1470, 1503, 1547, 1605, 1657, 1698, 1704, 2280, 3056, 3088, 3120, 3144, 3151, 3162, 3187, 3191, 3197, 3212, 3213, 3247
Zero-point energy: 136.4 kcal/mol
Entropy at 298.15 K (vibrations below 60 cm^-1 counted as 60): 532.6 J/(mol K)
Rotational constants (GHz): 1.020, 0.167, 0.164

**C=C[C@@H](Cl)OC/C=C\c1ccc(C#N)cc1, C13H12ClNO**

28
C13H12ClNO
C 2.500 -1.093 -2.517
H -0.866 -1.394 -0.591
H -0.453 -1.107 3.127
H 2.636 -1.070 -3.590
H -2.344 0.559 3.120
H -0.388 -3.102 -0.524
C -1.754 2.843 0.694
C -0.453 -0.987 2.050
N -2.573 5.164 -0.120
C 3.408 -0.584 -1.690
C -0.132 -2.097 -0.187
C -2.206 4.128 0.244
H 3.272 -0.622 -0.619
C -0.290 0.946 0.453
C -0.723 2.190 0.018
C 1.233 -1.728 -2.057
C -0.883 0.332 1.562
H 0.533 0.459 -0.050
Cl 1.156 -3.416 -2.763
H 0.214 -2.945 1.814
C -2.338 2.254 1.818
H -0.259 2.664 -0.835
H 0.355 -1.243 -2.491
H 4.308 -0.130 -2.076
C -0.098 -2.042 1.305
O 1.166 -1.760 -0.687
H -3.127 2.770 2.344
C -1.895 1.013 2.247

Frequencies (harmonic, cm-1): 19, 27, 46, 72, 94, 112, 122, 143, 188, 211, 258, 281, 334, 363, 390, 408, 414, 457, 519, 546, 555, 572, 605, 640, 655, 722, 746, 769, 784, 833, 862, 880, 962, 963, 982, 996, 1003, 1008, 1012, 1020, 1040, 1091, 1101, 1132, 1183, 1198, 1214, 1227, 1251, 1274, 1287, 1318, 1321, 1344, 1372, 1420, 1436, 1448, 1464, 1527, 1546, 1599, 1657, 1692, 1695, 2280, 3026, 3041, 3084, 3154, 3164, 3185, 3186, 3194, 3196, 3210, 3211, 3261
Zero-point energy: 136.7 kcal/mol
Entropy at 298.15 K (vibrations below 60 cm^-1 counted as 60): 526.2 J/(mol K)
Rotational constants (GHz): 0.813, 0.214, 0.188

**C=C[C@@H](Cl)OC/C=C\c1ccc(C(F)(F)F)cc1, C13H12ClF3O**

30
C13H12ClF3O
C -0.556 -2.932 -0.707
C 1.668 2.633 0.628
H -2.409 2.551 1.551
H 2.125 1.691 0.935
C -0.516 -0.537 -0.482
C 0.119 -4.189 -1.168
H -0.048 0.415 -0.691
F 0.616 -4.059 -2.404
H -2.266 -3.930 0.116
C 3.233 2.534 -1.276
C 2.253 3.161 -0.631
H 3.654 1.613 -0.897
C 0.071 -1.710 -0.932
H -0.176 2.377 2.476
C -1.776 -2.982 -0.045
H 3.641 2.929 -2.194
F 1.150 -4.514 -0.373
Cl 2.076 3.786 1.987
H 1.008 -1.677 -1.469
F -0.710 -5.235 -1.178
C -0.335 1.820 1.552
O 0.303 2.520 0.478
H -3.472 0.670 0.606
C -2.391 0.652 0.695
C -1.736 -0.571 0.204
H 1.824 4.086 -0.993
H 0.122 0.831 1.656
C -1.794 1.711 1.255
H -3.317 -1.840 0.906
C -2.363 -1.804 0.397

Frequencies (harmonic, cm-1): 5, 16, 24, 44, 65, 78, 114, 120, 149, 188, 218, 250, 272, 305, 343, 355, 364, 408, 415, 439, 471, 493, 541, 558, 584, 610, 641, 653, 684, 743, 758, 763, 787, 832, 863, 880, 948, 954, 982, 997, 1002, 1006, 1009, 1033, 1038, 1087, 1094, 1132, 1142, 1176, 1199, 1207, 1208, 1218, 1252, 1269, 1288, 1311, 1332, 1345, 1348, 1359, 1408, 1438, 1455, 1474, 1526, 1558, 1618, 1666, 1697, 1699, 3026, 3058, 3084, 3150, 3154, 3184, 3185, 3191, 3192, 3205, 3217, 3247
Zero-point energy: 140.7 kcal/mol
Entropy at 298.15 K (vibrations below 60 cm^-1 counted as 60): 564.3 J/(mol K)
Rotational constants (GHz): 0.626, 0.158, 0.136

**C=C[C@@H](Cl)OC/C=C\c1ccncc1, C11H12ClNO**

26
C11H12ClNO
H 2.657 -4.581 -0.929
N 1.893 -3.610 0.715
C -0.016 -0.993 -2.095
O -0.892 1.361 0.038
C -0.661 2.262 1.052
C -1.936 2.533 1.764
H 0.999 -2.500 2.195
H -0.181 3.174 0.694
H -0.173 -0.952 0.674
C 0.466 -1.723 0.269
H -1.816 4.632 1.670
H 1.574 -3.113 -2.600
C 0.630 -1.872 -1.109
H -0.334 -1.479 -3.010
C -0.221 0.326 -1.987
C -2.379 3.766 1.990
C 1.424 -2.935 -1.543
C 0.221 1.180 -0.845
H -2.486 1.657 2.081
C 2.031 -3.759 -0.606
H 1.048 0.724 -0.298
H -0.733 0.831 -2.796
H 0.543 2.160 -1.209
Cl 0.540 1.578 2.257
C 1.115 -2.605 1.124
H -3.311 3.939 2.505

Frequencies (harmonic, cm-1): 24, 34, 51, 76, 111, 123, 171, 194, 251, 278, 337, 354, 391, 408, 461, 464, 487, 572, 649, 665, 681, 744, 757, 775, 819, 865, 900, 944, 952, 986, 1000, 1002, 1006, 1007, 1011, 1028, 1092, 1093, 1115, 1146, 1200, 1220, 1237, 1244, 1263, 1273, 1295, 1311, 1344, 1364, 1407, 1440, 1454, 1474, 1527, 1531, 1595, 1644, 1699, 1700, 3020, 3065, 3088, 3152, 3153, 3171, 3176, 3180, 3190, 3192, 3209, 3248
Zero-point energy: 130.2 kcal/mol
Entropy at 298.15 K (vibrations below 60 cm^-1 counted as 60): 488.4 J/(mol K)
Rotational constants (GHz): 1.191, 0.315, 0.267